## Bond dissociation enthalpies of CSc1c[nH]c2cc(CN)ccc12 (computed, gas phase, 298.15 K, from a machine-learned potential, ±0.6 kcal/mol)

bond	radicals formed	bond dissociation enthalpy (kcal/mol)
C-S	methyl radical, [CH3] + NCc1ccc2c([S])c[nH]c2c1	61.3
C-N	[CH2]c1ccc2c(SC)c[nH]c2c1 + amino radical, [NH2]	72.7
C-H	CSc1c[nH]c2cc([CH]N)ccc12 + hydrogen atom, [H]	80.2
N-H	CSC1=C[N]c2cc(CN)ccc21 + hydrogen atom, [H]	85.4
C-S	C[S] + NCc1ccc2[c]c[nH]c2c1	94.1
C-H	[CH2]Sc1c[nH]c2cc(CN)ccc12 + hydrogen atom, [H]	94.3
C-C	CSc1c[nH]c2c[c]ccc12 + [CH2]N	95.6
N-H	CSc1c[nH]c2cc(C[NH])ccc12 + hydrogen atom, [H]	99.6
C-H	CSc1c[nH]c2cc(CN)[c]cc12 + hydrogen atom, [H]	112.9
C-H	CSc1c[nH]c2[c]c(CN)ccc12 + hydrogen atom, [H]	113.5
C-H	CSc1c[nH]c2cc(CN)c[c]c12 + hydrogen atom, [H]	113.6
C-H	CSc1[c][nH]c2cc(CN)ccc12 + hydrogen atom, [H]	119.9